Bond lengths and angles, calculated (isolated molecules, atoms numbered as in the SMILES, hydrogens last):

FC[C@H](Cl)CCc1ccc(F)cc1:

bond: length (Å)
- F1-C2: 1.386
- C2-C3: 1.514
- C3-Cl4: 1.795
- C3-C5: 1.515
- C5-C6: 1.529
- C6-C7: 1.506
- C7:C8: 1.394
- C8:C9: 1.392
- C9:C10: 1.381
- C10-F11: 1.344
- C10:C12: 1.384
- C12:C13: 1.389
- C13:C7: 1.396

angle: value (degrees)
- F1-C2-C3: 108.7
- C2-C3-Cl4: 106.1
- C2-C3-C5: 112.9
- Cl4-C3-C5: 110.9
- C3-C5-C6: 113.8
- C5-C6-C7: 112.7
- C6-C7-C8: 120.9
- C6-C7-C13: 120.6
- C8-C7-C13: 118.5
- C7-C8-C9: 121.2
- C8-C9-C10: 118.4
- C9-C10-F11: 119.0
- C9-C10-C12: 122.2
- F11-C10-C12: 118.8

CCc1cc(Cc2ccccc2)cc(C=O)n1:

bond: length (Å)
- C1-C2: 1.527
- C2-C3: 1.501
- C3:C4: 1.393
- C4:C5: 1.395
- C5-C6: 1.509
- C6-C7: 1.509
- C7:C8: 1.392
- C8:C9: 1.393
- C9:C10: 1.388
- C10:C11: 1.393
- C11:C12: 1.388
- C5:C13: 1.388
- C13:C14: 1.391
- C14-C15: 1.488
- C15=O16: 1.209
- C14:N17: 1.334
- N17:C3: 1.340
- C12:C7: 1.396

angle: value (degrees)
- C1-C2-C3: 111.1
- C2-C3-C4: 121.6
- C2-C3-N17: 116.5
- C4-C3-N17: 121.9
- C3-C4-C5: 120.4
- C4-C5-C6: 120.9
- C4-C5-C13: 117.3
- C6-C5-C13: 121.7
- C5-C6-C7: 112.7
- C6-C7-C8: 121.2
- C6-C7-C12: 120.0
- C8-C7-C12: 118.8
- C7-C8-C9: 120.7
- C8-C9-C10: 120.1